Bonds broken and formed, calculated (gas phase, 298.15 K, bond dissociation enthalpies in kJ/mol, ±2 kJ/mol)

C=Cc1cccc(-c2ccc(C#N)cc2)c1 + Br → C=Cc1cccc(Br)c1 + N#Cc1ccccc1: ΔH 44.5 kJ/mol
  broken: C-C in C=Cc1cccc(-c2ccc(C#N)cc2)c1 496.5, Br-H in Br 364.7
  formed: C-Br in C=Cc1cccc(Br)c1 343.3, C-H in N#Cc1ccccc1 473.4

OCC(Br)CCl + N → NBr + OCCCCl: ΔH 112.3 kJ/mol
  broken: Br-C in OCC(Br)CCl 298.2, N-H in N 448.6
  formed: Br-N in NBr 217.8, C-H in OCCCCl 416.7

N#CC(=O)CCC=O + OO → N#CC(=O)CCC(=O)O + O: ΔH -370.4 kJ/mol
  broken: C-H in N#CC(=O)CCC=O 379.6, O-O in OO 209.5
  formed: C-O in N#CC(=O)CCC(=O)O 463.1, H-O in O 496.4